Molecules relaxed and distorted: calculated positions (Å); atoms in the order of the SMILES, hydrogens last

C[C@H](CO)C(C)(C)C

Relaxed:
atom x y z
C1 -0.498 1.628 1.024
C2 0.218 0.797 -0.038
C3 -0.280 1.219 -1.418
O4 0.062 2.564 -1.728
C5 0.129 -0.733 0.190
C6 1.149 -1.451 -0.697
C7 0.469 -1.061 1.644
C8 -1.269 -1.271 -0.124
H9 -0.500 2.675 0.727
H10 -1.537 1.313 1.132
H11 -0.020 1.553 1.998
H12 1.286 1.049 0.004
H13 0.093 0.549 -2.196
H14 -1.369 1.188 -1.449
H15 1.019 2.625 -1.753
H16 2.161 -1.107 -0.477
H17 0.960 -1.291 -1.758
H18 1.113 -2.527 -0.515
H19 0.536 -2.142 1.776
H20 1.431 -0.628 1.927
H21 -0.288 -0.688 2.332
H22 -1.515 -1.161 -1.180
H23 -2.036 -0.764 0.461
H24 -1.317 -2.334 0.117

0.221 eV higher:
atom x y z
C1 -0.502 1.637 1.007
C2 0.205 0.812 -0.030
C3 -0.292 1.259 -1.405
O4 0.061 2.568 -1.750
C5 0.130 -0.733 0.180
C6 1.116 -1.419 -0.695
C7 0.483 -1.067 1.621
C8 -1.260 -1.278 -0.115
H9 -0.552 2.691 0.727
H10 -1.545 1.322 1.156
H11 -0.032 1.542 2.033
H12 1.275 1.030 -0.016
H13 0.098 0.553 -2.212
H14 -1.349 1.176 -1.458
H15 1.015 2.604 -1.742
H16 2.166 -1.114 -0.512
H17 0.969 -1.301 -1.779
H18 1.104 -2.490 -0.538
H19 0.544 -2.149 1.764
H20 1.427 -0.641 1.967
H21 -0.288 -0.705 2.337
H22 -1.518 -1.149 -1.182
H23 -2.031 -0.793 0.451
H24 -1.293 -2.346 0.133

CN(C)/C=C\C=C/C#N

1.366 eV higher:
atom x y z
C1 0.430 -1.718 -0.774
N2 1.295 -0.827 0.003
C3 2.771 -0.828 -0.328
C4 0.837 0.436 0.497
C5 -0.437 0.903 0.556
C6 -1.580 0.458 -0.037
C7 -2.797 1.183 0.193
C8 -2.997 2.256 0.931
N9 -3.058 3.127 1.618
H10 0.171 -1.255 -1.747
H11 -0.489 -2.071 -0.200
H12 0.960 -2.549 -0.909
H13 3.226 -0.231 0.458
H14 3.006 -0.459 -1.270
H15 3.071 -1.819 -0.237
H16 1.616 0.924 1.060
H17 -0.496 1.793 1.153
H18 -1.656 -0.369 -0.701
H19 -3.658 0.903 -0.478

Relaxed:
atom x y z
C1 0.455 -1.669 -0.757
N2 1.299 -0.780 0.003
C3 2.713 -0.843 -0.302
C4 0.819 0.371 0.553
C5 -0.427 0.915 0.599
C6 -1.649 0.510 -0.039
C7 -2.834 1.143 0.122
C8 -2.981 2.279 0.970
N9 -3.099 3.203 1.660
H10 0.152 -1.241 -1.719
H11 -0.434 -1.917 -0.184
H12 1.005 -2.588 -0.950
H13 3.269 -0.252 0.422
H14 2.935 -0.462 -1.304
H15 3.054 -1.876 -0.242
H16 1.592 0.923 1.074
H17 -0.495 1.809 1.206
H18 -1.653 -0.334 -0.712
H19 -3.719 0.809 -0.397

C=C[C@H](O/C=C\C(=C)C)c1ccco1

Relaxed:
atom x y z
C1 0.222 1.856 -2.399
C2 0.344 2.364 -1.176
C3 0.538 1.553 0.069
O4 0.685 0.184 -0.301
C5 1.123 -0.634 0.696
C6 1.212 -1.966 0.588
C7 0.865 -2.826 -0.540
C8 1.017 -4.155 -0.418
C9 0.347 -2.226 -1.817
C10 -0.602 1.761 1.010
C11 -1.916 2.045 0.826
C12 -2.509 2.066 2.128
C13 -1.509 1.795 2.999
O14 -0.336 1.609 2.340
H15 0.078 2.505 -3.249
H16 0.268 0.791 -2.569
H17 0.292 3.434 -1.014
H18 1.455 1.879 0.574
H19 1.412 -0.137 1.614
H20 1.597 -2.465 1.467
H21 0.771 -4.823 -1.232
H22 1.390 -4.594 0.497
H23 -0.560 -1.652 -1.638
H24 0.136 -3.009 -2.541
H25 1.078 -1.539 -2.243
H26 -2.396 2.216 -0.121
H27 -3.537 2.260 2.377
H28 -1.465 1.707 4.069

0.538 eV higher:
atom x y z
C1 0.276 1.855 -2.401
C2 0.327 2.362 -1.177
C3 0.528 1.541 0.086
O4 0.680 0.234 -0.270
C5 1.090 -0.624 0.660
C6 1.198 -1.969 0.587
C7 0.851 -2.815 -0.543
C8 1.031 -4.159 -0.390
C9 0.371 -2.241 -1.815
C10 -0.596 1.744 0.994
C11 -1.952 2.065 0.842
C12 -2.485 2.087 2.102
C13 -1.518 1.821 2.991
O14 -0.306 1.587 2.335
H15 0.079 2.469 -3.261
H16 0.258 0.766 -2.588
H17 0.301 3.397 -1.017
H18 1.440 1.866 0.576
H19 1.419 -0.124 1.621
H20 1.629 -2.470 1.475
H21 0.780 -4.808 -1.239
H22 1.383 -4.611 0.506
H23 -0.558 -1.646 -1.674
H24 0.163 -3.031 -2.536
H25 1.104 -1.492 -2.230
H26 -2.382 2.214 -0.109
H27 -3.507 2.289 2.392
H28 -1.446 1.718 4.048